Oxime formation with NO by substituent (calculated, isolated molecules, 298.15 K, machine-learned potential, ±0.6 kcal/mol):

substituent	molecule	product	reaction enthalpy (kcal/mol)
chloromethyl	O=C(CC(O)CCl)C[N+](=O)[O-]	O=[N+]([O-])CC(CC(O)CCl)=NO + O	-12.8
hydroxymethyl	O=C(CC(O)CO)C[N+](=O)[O-]	O=[N+]([O-])CC(CC(O)CO)=NO + O	-12.6
methylsulfonyl	CS(=O)(=O)C(O)CC(=O)C[N+](=O)[O-]	CS(=O)(=O)C(O)CC(C[N+](=O)[O-])=NO + O	-12.4
4-chlorophenyl	O=C(CC(O)c1ccc(Cl)cc1)C[N+](=O)[O-]	O=[N+]([O-])CC(CC(O)c1ccc(Cl)cc1)=NO + O	-12.2
H	O=C(CCO)C[N+](=O)[O-]	O=[N+]([O-])CC(CCO)=NO + O	-11.4
methyl	CC(O)CC(=O)C[N+](=O)[O-]	CC(O)CC(C[N+](=O)[O-])=NO + O	-11.2